Enthalpies of isomers (calculated, gas phase, 298.15 K)

C8H11NO3 (±0.2 kcal/mol):

isomer	enthalpy above the lowest of these (kcal/mol)
C=CO[C@H](/C=C\C(N)=O)C(C)=O	1.8
C=CO[C@H](/C=C/C(N)=O)C(C)=O	0.0

C9H12N2O (±0.2 kcal/mol):

isomer	enthalpy above the lowest of these (kcal/mol)
COc1ccc([C@H]2N[C@@H]2N)cc1	0.3
COc1ccc([C@H]2N[C@H]2N)cc1	0.0

C10H10N2O2S (±0.7 kcal/mol):

isomer	enthalpy above the lowest of these (kcal/mol)
C=Cc1ccc2nc(S(C)(=O)=O)[nH]c2c1	30.0
CSc1ccc2nc(OC(C)=O)[nH]c2c1	1.7
COC(=O)c1ccc2nc(SC)[nH]c2c1	0.0
C=CCNS(=O)(=O)c1cccc(C#N)c1	44.8
C=Cc1nc2ccc(S(C)(=O)=O)cc2[nH]1	23.1
CS(=O)(=O)c1ccc2ccc(N)cc2n1	15.7
CSc1nc2ccc(OC(C)=O)cc2[nH]1	2.0
C=Cc1cccc(S(=O)(=O)NCC#N)c1	44.8
C[S@](=O)c1cc(Oc2ccccc2)[nH]n1	59.6
COC(=O)c1nc2ccc(SC)cc2[nH]1	5.3
CS(=O)(=O)c1ccc(-c2ccncc2)[nH]1	28.0
CS(=O)(=O)c1ccc2ccc(N)nc2c1	8.7

C9H11ClN6O3S (±0.3 kcal/mol):

isomer	enthalpy above the lowest of these (kcal/mol)
CO[C@]1(N(C#N)C(=O)c2nnsn2)CC[C@@H](Cl)[C@@H]1NO	3.5
CO[C@]1(N(C#N)C(=O)c2nnsn2)CC[C@@H](Cl)[C@H]1NO	2.1
CO[C@]1(N(C#N)C(=O)c2nnsn2)CC[C@H](Cl)[C@H]1NO	0.0
CO[C@]1(N(C#N)C(=O)c2nnsn2)CC[C@H](Cl)[C@@H]1NO	3.1

C6H8F3NO3S2 (±0.2 kcal/mol):

isomer	enthalpy above the lowest of these (kcal/mol)
CS[C@]1(SC(F)(F)F)C[C@@H]1OC[N+](=O)[O-]	0.0
CS[C@]1(SC(F)(F)F)C[C@H]1OC[N+](=O)[O-]	0.5

C8H16O (±0.19 kcal/mol):

isomer	enthalpy above the lowest of these (kcal/mol)
C[C@H]1CCCC[C@@H]1CO	0.0
C[C@H]1CCCC[C@H]1CO	1.4

C9H15N3O2 (±0.2 kcal/mol):

isomer	enthalpy above the lowest of these (kcal/mol)
CO[C@H]1CCC[C@@H](Oc2nnc[nH]2)C1	0.0
CO[C@H]1CCC[C@H](Oc2nnc[nH]2)C1	0.1

C15H19N7OS (±1 kcal/mol):

isomer	enthalpy above the lowest of these (kcal/mol)
O[C@H]([C@H]1CCNC1)[C@]1(/N=N/c2ccncn2)CCc2nnsc2C1	0.0
c1cc(CCC[C@H]2CCCN[C@@H]2/N=N/c2nnc3c(n2)SC3)on1	52.2
C[C@H](c1ccccc1)[C@H](Sc1cnno1)[C@@H](c1nnn[nH]1)N(C)C	26.7
c1cn(CC[C@H]2CCCc3[nH]ncc3[C@H]2COc2cnns2)nn1	12.1